Reaction energies, calculated (isolated molecules, 298.15 K, ±0.6 kcal/mol):

reaction: heat of reaction (kcal/mol)
methanol, CO + COP(=O)(O)CCl ⇌ COP(=O)(CCl)OC + water, O: -3.3
COP(=O)(OC)C(Cl)Cl + hydrogen chloride, Cl ⇌ COP(=O)(CCl)OC + chlorine, ClCl: 23.0
COP(=O)(CO)OC + hydrogen chloride, Cl ⇌ COP(=O)(CCl)OC + water, O: -5.9
COP(=O)(CCl)OCCl + hydrogen chloride, Cl ⇌ COP(=O)(CCl)OC + chlorine, ClCl: 28.7